Reaction energies (computed, gas phase, 298.15 K, ±4 kJ/mol)

reaction                                                                                                    ΔH (kJ/mol)
ethane, CC + CC(=O)c1cccc(NCOC=O)c1 -> CC(=O)OCNc1cccc(C(C)=O)c1 + methane, C                               -41
CC(=O)OCNc1cccc(C(C)=O)c1[N+](=O)[O-] + water, O -> CC(=O)OCNc1cccc(C(C)=O)c1 + nitric acid, O[N+](=O)[O-]  102